## Vibrations (computed, isolated molecules, harmonic)

### C#C[C@@H]1CC[C@@H](C(C)=O)S[C@@H]1N(C)[C@]12CCS[C@H]1O[C@H]2C(C)=O, C17H23NO3S2

Frequencies (harmonic, cm-1): 18, 32, 46, 56, 64, 72, 80, 82, 97, 117, 121, 145, 160, 163, 183, 207, 227, 241, 261, 272, 291, 302, 322, 326, 352, 358, 374, 395, 434, 454, 466, 482, 507, 532, 554, 568, 588, 616, 628, 643, 651, 656, 674, 703, 716, 774, 778, 811, 817, 850, 858, 880, 889, 909, 952, 958, 967, 982, 992, 1002, 1012, 1029, 1038, 1046, 1062, 1062, 1085, 1101, 1130, 1146, 1155, 1182, 1187, 1192, 1202, 1208, 1226, 1233, 1247, 1260, 1264, 1274, 1293, 1298, 1320, 1322, 1341, 1343, 1368, 1381, 1382, 1393, 1399, 1406, 1426, 1464, 1468, 1469, 1473, 1476, 1489, 1490, 1498, 1504, 1509, 1525, 1760, 1769, 2166, 2973, 3038, 3038, 3041, 3050, 3056, 3064, 3069, 3074, 3077, 3087, 3093, 3099, 3117, 3120, 3121, 3122, 3125, 3139, 3161, 3165, 3168, 3458
Zero-point energy: 10.240 eV
Entropy at 298.15 K (vibrations below 60 cm^-1 counted as 60): 683.7 J/(mol K)
Rotational constants (GHz): 0.369, 0.185, 0.146

### CP(C)C[C@@H](CO)C1CC1, C8H17OP

Frequencies (harmonic, cm-1): 54, 63, 87, 101, 122, 190, 198, 208, 216, 246, 275, 296, 311, 358, 417, 468, 630, 683, 733, 747, 754, 794, 823, 835, 851, 888, 898, 938, 953, 963, 967, 999, 1047, 1057, 1074, 1128, 1142, 1145, 1197, 1202, 1224, 1235, 1273, 1313, 1317, 1332, 1350, 1402, 1414, 1432, 1458, 1467, 1470, 1473, 1477, 1481, 1504, 1518, 2999, 3015, 3020, 3022, 3025, 3069, 3092, 3109, 3112, 3125, 3127, 3136, 3141, 3160, 3223, 3236, 3792
Zero-point energy: 6.485 eV
Entropy at 298.15 K (vibrations below 60 cm^-1 counted as 60): 468.8 J/(mol K)
Rotational constants (GHz): 1.683, 0.642, 0.561

### C#C[C@H]1CC[C@H]2CCC[C@H]2CC1, C12H18

Frequencies (harmonic, cm-1): 34, 76, 141, 179, 230, 250, 266, 304, 337, 356, 409, 446, 502, 545, 551, 590, 640, 644, 649, 722, 796, 862, 871, 871, 887, 906, 937, 964, 966, 1001, 1018, 1033, 1044, 1078, 1097, 1109, 1125, 1176, 1182, 1197, 1203, 1224, 1251, 1257, 1287, 1310, 1314, 1336, 1341, 1347, 1352, 1356, 1367, 1385, 1387, 1393, 1406, 1406, 1484, 1486, 1492, 1495, 1495, 1505, 1514, 2164, 3002, 3019, 3020, 3020, 3023, 3024, 3024, 3028, 3036, 3036, 3063, 3069, 3076, 3078, 3090, 3093, 3101, 3462
Zero-point energy: 7.428 eV
Entropy at 298.15 K (vibrations below 60 cm^-1 counted as 60): 428.0 J/(mol K)
Rotational constants (GHz): 1.727, 0.626, 0.572

### CO[C@@H]1C(=O)NC(=O)[C@@H]1Cc1ccccc1, C12H13NO3

Frequencies (harmonic, cm-1): 25, 43, 53, 77, 115, 140, 166, 188, 194, 238, 273, 345, 381, 399, 412, 446, 494, 552, 604, 617, 629, 639, 664, 712, 739, 761, 762, 822, 861, 863, 917, 926, 940, 986, 989, 1006, 1019, 1048, 1051, 1100, 1117, 1160, 1170, 1178, 1191, 1198, 1214, 1231, 1237, 1264, 1297, 1329, 1343, 1353, 1362, 1371, 1381, 1393, 1482, 1488, 1495, 1500, 1521, 1533, 1632, 1654, 1801, 1844, 3017, 3033, 3060, 3068, 3098, 3126, 3150, 3163, 3179, 3189, 3196, 3207, 3622
Zero-point energy: 6.388 eV
Entropy at 298.15 K (vibrations below 60 cm^-1 counted as 60): 500.2 J/(mol K)
Rotational constants (GHz): 0.926, 0.353, 0.290